Calculated enthalpies of isomers (gas phase, 298.15 K, from a machine-learned potential, ±0.6 kcal/mol):

**C7H6F4O**

| isomer | ΔH relative to the lowest isomer listed (kcal/mol) |
| --- | --- |
| C=C/C=C(/C(=O)C(F)F)C(F)F | 2.9 |
| C=C/C=C(\CF)C(=O)C(F)(F)F | 0.0 |

**C10H8N2OS**

| isomer | ΔH relative to the lowest isomer listed (kcal/mol) |
| --- | --- |
| O=C(Cc1ccsn1)c1cccnc1 | 28.5 |
| O=C(Cc1ccccn1)c1ccns1 | 28.2 |
| C=Cc1cc2csnc2cc1C(N)=O | 23.6 |
| NC(=O)c1csc(-c2ccccc2)n1 | 0.0 |